Enthalpies of homolysis, calculated (gas phase, 298.15 K, ±0.5 kcal/mol):

**CNC(=O)C(N)CC(C)=O**

bond: radicals formed | enthalpy of homolysis (kcal/mol)
C-C: CNC(=O)[CH]N + [CH2]C(C)=O | 71.0
C-H: CNC(=O)[C](N)CC(C)=O + hydrogen atom ([H]) | 83.0
C-C: CN[C]=O + CC(=O)C[CH]N | 83.8
C-N: CNC(=O)[CH]CC(C)=O + amino radical ([NH2]) | 84.6
C-C: CNC(=O)C(N)C[C]=O + methyl radical ([CH3]) | 86.1
C-C: [CH2]C(N)C(=O)NC + acetyl radical (C[C]=O) | 86.6
C-H: [CH2]NC(=O)C(N)CC(C)=O + hydrogen atom ([H]) | 93.2
C-H: CNC(=O)C(N)[CH]C(C)=O + hydrogen atom ([H]) | 93.3
C-H: [CH2]C(=O)CC(N)C(=O)NC + hydrogen atom ([H]) | 96.6
C-N: methyl radical ([CH3]) + CC(=O)CC(N)C([NH])=O | 97.9
C-N: C[NH] + CC(=O)CC(N)[C]=O | 99.5
N-H: CNC(=O)C([NH])CC(C)=O + hydrogen atom ([H]) | 100.8
N-H: C[N]C(=O)C(N)CC(C)=O + hydrogen atom ([H]) | 110.3

**CNC(=O)C(N)CCO**

C-C: CNC(=O)[CH]N + [CH2]CO | 76.6
C-N: CNC(=O)[CH]CCO + amino radical ([NH2]) | 82.6
C-C: CN[C]=O + N[CH]CCO | 84.2
C-H: CNC(=O)[C](N)CCO + hydrogen atom ([H]) | 84.7
C-C: [CH2]C(N)C(=O)NC + [CH2]O | 89.5
C-H: CNC(=O)C(N)C[CH]O + hydrogen atom ([H]) | 92.2
C-H: [CH2]NC(=O)C(N)CCO + hydrogen atom ([H]) | 92.8
C-O: [CH2]CC(N)C(=O)NC + hydroxyl radical ([OH]) | 96.0
C-N: C[NH] + NC([C]=O)CCO | 98.2
C-H: CNC(=O)C(N)[CH]CO + hydrogen atom ([H]) | 99.1
C-N: methyl radical ([CH3]) + [NH]C(=O)C(N)CCO | 99.7
N-H: CNC(=O)C([NH])CCO + hydrogen atom ([H]) | 100.4
O-H: CNC(=O)C(N)CC[O] + hydrogen atom ([H]) | 106.7
N-H: C[N]C(=O)C(N)CCO + hydrogen atom ([H]) | 109.7

**CNC(=O)C(N)CN**

C-C: CNC(=O)[CH]N + [CH2]N | 69.8
C-C: CN[C]=O + N[CH]CN | 83.7
C-H: CNC(=O)[C](N)CN + hydrogen atom ([H]) | 85.3
C-N: CNC(=O)[CH]CN + amino radical ([NH2]) | 85.4
C-N: [CH2]C(N)C(=O)NC + amino radical ([NH2]) | 89.1
C-H: [CH2]NC(=O)C(N)CN + hydrogen atom ([H]) | 92.9
C-H: CNC(=O)C(N)[CH]N + hydrogen atom ([H]) | 93.8
C-N: methyl radical ([CH3]) + [NH]C(=O)C(N)CN | 98.5
C-N: C[NH] + NCC(N)[C]=O | 99.4
N-H: CNC(=O)C(N)C[NH] + hydrogen atom ([H]) | 101.1
N-H: CNC(=O)C([NH])CN + hydrogen atom ([H]) | 101.4
N-H: C[N]C(=O)C(N)CN + hydrogen atom ([H]) | 111.8

**CNC(=O)C(N)COC**

C-C: CNC(=O)[CH]N + [CH2]OC | 72.2
C-C: CN[C]=O + COC[CH]N | 83.1
C-O: CNC(=O)C(N)C[O] + methyl radical ([CH3]) | 84.0
C-H: CNC(=O)[C](N)COC + hydrogen atom ([H]) | 84.3
C-N: CNC(=O)[CH]COC + amino radical ([NH2]) | 85.3
C-O: [CH2]C(N)C(=O)NC + methoxy radical (C[O]) | 87.5
C-H: [CH2]NC(=O)C(N)COC + hydrogen atom ([H]) | 93.1
C-H: CNC(=O)C(N)[CH]OC + hydrogen atom ([H]) | 96.3
C-H: [CH2]OCC(N)C(=O)NC + hydrogen atom ([H]) | 96.7
C-N: methyl radical ([CH3]) + COCC(N)C([NH])=O | 96.8
C-N: C[NH] + COCC(N)[C]=O | 98.5
N-H: CNC(=O)C([NH])COC + hydrogen atom ([H]) | 100.4
N-H: C[N]C(=O)C(N)COC + hydrogen atom ([H]) | 109.7